Bond strengths (computed, isolated molecules, 298.15 K, ±0.5 kcal/mol):

**C=Cc1cccc(N)c1**

{"bond": "C-C", "radicals_formed": "[CH]=C + Nc1c[c]ccc1", "bond_dissociation_enthalpy_kcal_per_mol": 115.6}
{"bond": "C-N", "radicals_formed": "C=Cc1c[c]ccc1 + [NH2]", "bond_dissociation_enthalpy_kcal_per_mol": 104.0}
{"bond": "C-H", "radicals_formed": "[CH]=Cc1cccc(N)c1 + [H]", "bond_dissociation_enthalpy_kcal_per_mol": 110.8}
{"bond": "C-H", "radicals_formed": "C=[C]c1cccc(N)c1 + [H]", "bond_dissociation_enthalpy_kcal_per_mol": 103.4}
{"bond": "C-H", "radicals_formed": "C=Cc1[c]ccc(N)c1 + [H]", "bond_dissociation_enthalpy_kcal_per_mol": 113.2}
{"bond": "C-H", "radicals_formed": "C=Cc1c[c]cc(N)c1 + [H]", "bond_dissociation_enthalpy_kcal_per_mol": 112.5}
{"bond": "C-H", "radicals_formed": "C=Cc1cc[c]c(N)c1 + [H]", "bond_dissociation_enthalpy_kcal_per_mol": 113.4}
{"bond": "N-H", "radicals_formed": "C=Cc1cccc([NH])c1 + [H]", "bond_dissociation_enthalpy_kcal_per_mol": 90.9}
{"bond": "C-H", "radicals_formed": "C=Cc1[c]c(N)ccc1 + [H]", "bond_dissociation_enthalpy_kcal_per_mol": 112.8}

**C=Cc1cccc(NC(C)=O)c1**

{"bond": "C-C", "radicals_formed": "[CH]=C + CC(=O)Nc1c[c]ccc1", "bond_dissociation_enthalpy_kcal_per_mol": 116.1}
{"bond": "C-N", "radicals_formed": "C=Cc1c[c]ccc1 + CC([NH])=O", "bond_dissociation_enthalpy_kcal_per_mol": 109.8}
{"bond": "C-N", "radicals_formed": "C=Cc1cccc([NH])c1 + C[C]=O", "bond_dissociation_enthalpy_kcal_per_mol": 83.1}
{"bond": "C-C", "radicals_formed": "C=Cc1cccc(N[C]=O)c1 + [CH3]", "bond_dissociation_enthalpy_kcal_per_mol": 87.8}
{"bond": "C-H", "radicals_formed": "[CH]=Cc1cccc(NC(C)=O)c1 + [H]", "bond_dissociation_enthalpy_kcal_per_mol": 111.0}
{"bond": "C-H", "radicals_formed": "C=[C]c1cccc(NC(C)=O)c1 + [H]", "bond_dissociation_enthalpy_kcal_per_mol": 103.9}
{"bond": "C-H", "radicals_formed": "C=Cc1[c]ccc(NC(C)=O)c1 + [H]", "bond_dissociation_enthalpy_kcal_per_mol": 113.1}
{"bond": "C-H", "radicals_formed": "C=Cc1c[c]cc(NC(C)=O)c1 + [H]", "bond_dissociation_enthalpy_kcal_per_mol": 112.9}
{"bond": "C-H", "radicals_formed": "C=Cc1cc[c]c(NC(C)=O)c1 + [H]", "bond_dissociation_enthalpy_kcal_per_mol": 113.2}
{"bond": "N-H", "radicals_formed": "C=Cc1cccc([N]C(C)=O)c1 + [H]", "bond_dissociation_enthalpy_kcal_per_mol": 96.4}
{"bond": "C-H", "radicals_formed": "[CH2]C(=O)Nc1cccc(C=C)c1 + [H]", "bond_dissociation_enthalpy_kcal_per_mol": 98.2}
{"bond": "C-H", "radicals_formed": "C=Cc1[c]c(NC(C)=O)ccc1 + [H]", "bond_dissociation_enthalpy_kcal_per_mol": 112.5}

**C=Cc1cccc(Oc2ccccc2)c1**

{"bond": "C-C", "radicals_formed": "[CH]=C + [c]1cccc(Oc2ccccc2)c1", "bond_dissociation_enthalpy_kcal_per_mol": 116.0}
{"bond": "C-O", "radicals_formed": "C=Cc1c[c]ccc1 + [O]c1ccccc1", "bond_dissociation_enthalpy_kcal_per_mol": 81.1}
{"bond": "C-O", "radicals_formed": "C=Cc1cccc([O])c1 + [c]1ccccc1", "bond_dissociation_enthalpy_kcal_per_mol": 81.4}
{"bond": "C-H", "radicals_formed": "[CH]=Cc1cccc(Oc2ccccc2)c1 + [H]", "bond_dissociation_enthalpy_kcal_per_mol": 112.0}
{"bond": "C-H", "radicals_formed": "C=[C]c1cccc(Oc2ccccc2)c1 + [H]", "bond_dissociation_enthalpy_kcal_per_mol": 103.6}
{"bond": "C-H", "radicals_formed": "C=Cc1[c]ccc(Oc2ccccc2)c1 + [H]", "bond_dissociation_enthalpy_kcal_per_mol": 113.8}
{"bond": "C-H", "radicals_formed": "C=Cc1c[c]cc(Oc2ccccc2)c1 + [H]", "bond_dissociation_enthalpy_kcal_per_mol": 112.8}
{"bond": "C-H", "radicals_formed": "C=Cc1cc[c]c(Oc2ccccc2)c1 + [H]", "bond_dissociation_enthalpy_kcal_per_mol": 114.1}
{"bond": "C-H", "radicals_formed": "C=Cc1cccc(Oc2[c]cccc2)c1 + [H]", "bond_dissociation_enthalpy_kcal_per_mol": 113.6}
{"bond": "C-H", "radicals_formed": "C=Cc1cccc(Oc2c[c]ccc2)c1 + [H]", "bond_dissociation_enthalpy_kcal_per_mol": 112.6}
{"bond": "C-H", "radicals_formed": "C=Cc1cccc(Oc2cc[c]cc2)c1 + [H]", "bond_dissociation_enthalpy_kcal_per_mol": 113.5}
{"bond": "C-H", "radicals_formed": "C=Cc1[c]c(Oc2ccccc2)ccc1 + [H]", "bond_dissociation_enthalpy_kcal_per_mol": 113.0}